Conformers of CC#C[C@@H]1C(=O)NC(=O)[C@H]1S (calculated, gas phase, atoms numbered as in the SMILES, hydrogens last, ±0.4 kJ/mol):

conformer  shape                relative energy (kJ/mol)
1          C8-C10-S11-H18 -50°  0.00
2          C8-C10-S11-H18 177°  3.78
3          C8-C10-S11-H18 53°   5.85